# Deprotonation enthalpies of CC(=O)NCC(=O)N(C)CO, computed (gas phase, 298.15 K, ±2 kJ/mol)

ion formed	atom	deprotonation enthalpy (kJ/mol)
CC(=O)[N-]CC(=O)N(C)CO	N	1438
CC(=O)NCC(=O)N(C)C[O-]	O	1484
CC(=O)N[CH-]C(=O)N(C)CO	C	1492
[CH2-]C(=O)NCC(=O)N(C)CO	C	1511